Calculated positions (Å) and forces (eV/Å, ±0.009), one bond to hydrogen stretched or pressed. Atoms in the order of the SMILES, hydrogens last

| molecule | bond | relaxed length (Å) | length (Å) | force on H, away from its neighbour (eV/Å) | energy above the relaxed shape (eV) |
| --- | --- | --- | --- | --- | --- |
| C[C@@H](CN)CC1CCC1 | C7–H21 | 1.092 | 1.201 | -2.587 | 0.157 |
| COC1=C[C@@H]2C=CC[C@H]1C2 | C7–H17 | 1.084 | 1.192 | -2.739 | 0.165 |
| C=CCCBCC(C)=O | C8–H20 | 1.090 | 0.960 | 6.341 | 0.364 |
| C#CC[C@@H](C=C)OC(=O)CN(C)C | C10–H21 | 1.092 | 1.004 | 3.683 | 0.148 |

C[C@@H](CN)CC1CCC1

26
positions, forces
C -0.011 -2.318 -0.299 0.015 -0.003 0.012
C 0.455 -1.140 0.548 -0.022 0.020 -0.004
C 1.761 -1.498 1.247 0.043 -0.002 -0.020
N 2.190 -0.451 2.173 0.019 0.033 -0.009
C 0.606 0.131 -0.287 0.023 -0.017 0.004
C -0.693 0.635 -0.879 0.045 0.083 0.078
C -1.804 1.103 0.089 0.948 0.885 1.914
C -2.131 2.240 -0.905 0.051 0.007 0.065
C -0.724 2.045 -1.513 -0.001 -0.003 0.002
H 0.688 -2.501 -1.118 0.009 -0.011 -0.006
H -0.992 -2.138 -0.735 -0.018 -0.005 0.001
H -0.074 -3.229 0.298 -0.004 0.014 -0.004
H -0.284 -0.944 1.330 0.007 -0.001 -0.005
H 1.605 -2.407 1.830 -0.003 -0.008 0.001
H 2.515 -1.735 0.482 -0.026 0.001 0.014
H 2.924 -0.797 2.775 -0.002 -0.007 -0.006
H 2.584 0.332 1.668 -0.020 -0.026 0.018
H 1.009 0.929 0.343 -0.014 0.002 -0.003
H 1.335 -0.048 -1.086 0.000 -0.006 0.000
H -1.105 -0.085 -1.588 -0.026 -0.017 0.006
H -1.321 1.537 1.099 -1.043 -0.953 -2.167
H -2.596 0.402 0.347 0.035 0.031 0.098
H -2.379 3.217 -0.499 -0.005 0.007 -0.003
H -2.909 1.939 -1.605 -0.005 -0.016 0.004
H 0.007 2.697 -1.031 -0.009 -0.006 0.002
H -0.615 2.124 -2.593 -0.001 -0.002 0.009

COC1=C[C@@H]2C=CC[C@H]1C2

22
positions, forces
C -1.405 -2.447 1.288 -0.030 -0.028 0.000
O -1.690 -1.285 0.532 -0.007 0.020 -0.013
C -0.612 -0.732 -0.060 0.016 -0.003 -0.009
C 0.680 -1.094 -0.041 -0.012 0.025 -0.004
C 1.467 0.002 -0.750 -0.025 -0.006 0.012
C 1.765 1.110 0.242 -0.007 0.104 0.084
C 0.773 1.902 0.663 0.493 1.799 1.678
C -0.648 1.751 0.182 -0.001 0.105 0.038
C -0.808 0.571 -0.795 0.010 -0.042 0.012
C 0.407 0.537 -1.726 0.025 0.011 -0.025
H -2.352 -2.800 1.684 0.019 0.007 -0.001
H -0.722 -2.214 2.106 0.013 0.002 0.007
H -0.959 -3.215 0.654 0.003 0.002 0.005
H 1.125 -1.910 0.505 0.001 -0.009 0.002
H 2.372 -0.353 -1.239 -0.005 0.009 0.002
H 2.770 1.233 0.624 0.026 0.001 0.000
H 0.992 2.762 1.459 -0.502 -1.979 -1.826
H -0.959 2.674 -0.316 0.005 -0.014 0.011
H -1.316 1.625 1.037 -0.010 -0.005 0.010
H -1.770 0.615 -1.304 0.002 0.013 0.004
H 0.245 -0.168 -2.541 -0.005 0.001 0.005
H 0.665 1.516 -2.131 -0.007 -0.013 0.005

C=CCCBCC(C)=O

22
positions, forces
C 1.799 -1.270 -2.399 -0.002 -0.014 0.012
C 1.941 -1.017 -1.099 -0.011 -0.026 -0.007
C 2.128 0.347 -0.511 0.015 0.045 -0.012
C 0.909 0.751 0.326 -0.014 0.002 0.008
B -0.398 1.001 -0.485 0.005 -0.011 -0.006
C -1.842 0.956 0.142 -0.028 0.005 -0.002
C -1.873 0.530 1.580 0.135 0.018 0.115
C -2.073 -0.941 1.849 5.536 1.607 1.732
O -1.702 1.324 2.482 -0.020 0.006 -0.049
H 1.843 -0.474 -3.130 0.004 0.010 -0.013
H 1.640 -2.275 -2.765 0.002 0.006 0.003
H 1.886 -1.840 -0.393 0.002 -0.003 0.003
H 2.277 1.069 -1.316 0.003 -0.012 0.010
H 3.028 0.357 0.108 -0.006 -0.002 -0.006
H 1.092 1.723 0.812 0.003 -0.001 -0.001
H 0.767 0.060 1.161 -0.001 0.001 -0.001
H -0.322 1.325 -1.634 0.002 0.001 0.004
H -2.242 1.972 0.060 0.002 -0.005 -0.003
H -2.469 0.318 -0.489 0.005 0.009 0.002
H -2.953 -1.198 1.564 -5.811 -1.714 -1.873
H -1.362 -1.529 1.265 0.078 0.051 0.056
H -1.952 -1.148 2.907 0.100 0.026 0.025

C#CC[C@@H](C=C)OC(=O)CN(C)C

28
positions, forces
C -3.317 3.218 -1.635 0.020 -0.022 0.002
C -2.662 2.216 -1.500 -0.030 0.034 -0.002
C -1.863 1.012 -1.294 0.020 -0.029 -0.013
C -1.619 0.742 0.196 0.005 0.014 -0.006
C -2.890 0.482 0.938 0.000 -0.048 0.031
C -3.162 -0.620 1.634 -0.003 0.036 -0.029
O -0.773 -0.410 0.321 0.013 -0.006 0.009
C 0.551 -0.195 0.175 0.007 0.062 -0.092
O 1.034 0.877 -0.078 -0.015 0.002 0.004
C 1.311 -1.496 0.385 0.601 1.008 -3.252
N 2.732 -1.459 0.180 0.079 0.005 -0.102
C 3.112 -1.163 -1.191 -0.028 -0.018 0.012
C 3.443 -0.634 1.142 -0.021 0.002 0.024
H -3.890 4.102 -1.769 -0.006 0.004 -0.001
H -0.897 1.131 -1.785 -0.007 0.001 0.008
H -2.366 0.148 -1.729 -0.001 0.004 0.005
H -1.099 1.602 0.620 0.002 0.001 0.005
H -3.617 1.280 0.867 -0.006 0.010 -0.002
H -4.111 -0.727 2.138 -0.003 -0.001 0.006
H -2.451 -1.428 1.713 0.006 -0.002 0.001
H 1.113 -1.799 1.322 -0.696 -1.120 3.439
H 0.863 -2.239 -0.280 0.021 0.045 -0.042
H 2.877 -0.137 -1.493 0.001 0.015 -0.004
H 2.599 -1.853 -1.862 0.011 0.013 0.012
H 4.183 -1.320 -1.301 0.022 -0.003 -0.004
H 3.244 0.437 1.025 0.005 -0.002 -0.003
H 3.161 -0.935 2.151 0.005 0.004 -0.003
H 4.513 -0.804 1.027 -0.004 -0.006 -0.001